Geometry and vibrations of O=[N+]([O-])c1ccccc1COc1ccnnc1, C11H9N3O3 (computed, isolated molecules, Å, at the energy minimum):

Harmonic vibrations (cm^-1): 26, 39, 58, 70, 118, 176, 201, 220, 237, 255, 317, 390, 396, 426, 479, 491, 532, 556, 573, 635, 671, 695, 703, 744, 758, 807, 825, 850, 873, 885, 897, 930, 982, 986, 999, 1015, 1045, 1059, 1065, 1075, 1110, 1124, 1173, 1181, 1207, 1227, 1289, 1299, 1307, 1332, 1337, 1383, 1403, 1423, 1479, 1483, 1495, 1522, 1585, 1612, 1622, 1629, 1666, 3047, 3095, 3191, 3193, 3197, 3213, 3225, 3234, 3235
Zero-point energy: 505.9 kJ/mol
Entropy at 298.15 K (vibrations below 60 cm^-1 counted as 60): 491.3 J/(mol K)
Rotational constants (GHz): 1.034, 0.238, 0.195

26
O=[N+]([O-])c1ccccc1COc1ccnnc1 C11H9N3O3
O -0.342 0.336 1.170
O 0.947 -2.133 -3.589
N -2.354 0.501 4.126
H 3.490 2.291 -0.563
H -0.544 1.258 3.546
C 0.860 0.161 -0.871
H -4.384 -1.371 2.428
C -0.389 -0.239 -0.130
H -1.274 0.115 -0.658
C -1.409 0.085 1.957
C -1.387 0.655 3.239
O -0.750 -1.526 -2.391
N 0.423 -1.434 -2.738
C -3.491 -0.790 2.617
C 2.405 -0.035 -2.757
H -2.637 -1.161 0.674
N -3.430 -0.234 3.818
H 2.645 -0.519 -3.690
C 3.217 0.947 -2.212
H -0.462 -1.324 -0.049
C 1.245 -0.405 -2.091
C -2.511 -0.673 1.628
C 2.863 1.527 -1.001
C 1.706 1.134 -0.340
H 4.115 1.251 -2.729
H 1.449 1.582 0.607